## Tautomeric equilibria, computed (gas phase, 298.15 K, ±3 kJ/mol)

| tautomer A | tautomer B | ΔH (A to B) (kJ/mol) | ΔG (A to B) (kJ/mol) |
| --- | --- | --- | --- |
| NC=C(O)C=CC(O)c1ccc(F)cc1 | NCC(=O)C=CC(O)c1ccc(F)cc1 | -16 | -15 |
| N=CC(O)C=CC(O)c1ccc(F)cc1 | NCC(=O)C=CC(O)c1ccc(F)cc1 | -37 | -37 |
| N=C1C=CC(C(=O)C=CC(O)C(F)(F)F)=CC1 | Nc1ccc(C(=O)C=CC(O)C(F)(F)F)cc1 | -127 | -125 |
| N=C1C=CC(C(=O)C=CC(O)C(F)(F)F)C=C1 | Nc1ccc(C(=O)C=CC(O)C(F)(F)F)cc1 | -128 | -127 |
| N=C1C=CC(=C(O)C=CC(O)C(F)(F)F)C=C1 | Nc1ccc(C(=O)C=CC(O)C(F)(F)F)cc1 | -110 | -107 |